# Conformers, calculated (gas phase, atoms numbered as in the SMILES, hydrogens last, ±0.1 kcal/mol)

## COc1c(Br)cc([C@](S)(Cl)[C@@H](NC#CC(N)=O)C(C)C)cc1NO

| conformer | shape | energy above the lowest (kcal/mol) |
| --- | --- | --- |
| 1 | C1-O2-C3-C4 -89°; C6-C7-C8-S9 142°; C7-C8-S9-H29 -63°; C7-C8-C11-N12 -70°; C8-C11-N12-C13 -89° | 0.00 |
| 2 | C1-O2-C3-C4 84°; C6-C7-C8-S9 -61°; C7-C8-S9-H29 54°; C7-C8-C11-N12 38°; C8-C11-N12-C13 41°; hydrogen bond O24-H···O17 1.86 Å | 0.86 |
| 3 | C1-O2-C3-C4 81°; C6-C7-C8-S9 -47°; C7-C8-S9-H29 171°; C7-C8-C11-N12 -71°; C8-C11-N12-C13 -89° | 1.58 |
| 4 | C1-O2-C3-C4 -89°; C6-C7-C8-S9 -16°; C7-C8-S9-H29 69°; C7-C8-C11-N12 -176°; C8-C11-N12-C13 -120° | 2.06 |
| 5 | C1-O2-C3-C4 -88°; C6-C7-C8-S9 -37°; C7-C8-S9-H29 68°; C7-C8-C11-N12 -72°; C8-C11-N12-C13 91° | 4.27 |

## COc1c(Br)nc(C)nc1N(CNO)c1nnns1

| conformer | shape | energy above the lowest (kcal/mol) |
| --- | --- | --- |
| 1 | C1-O2-C3-C4 94°; N9-C10-N11-C12 152°; C10-N11-C12-N13 -98°; N11-C12-N13-O14 54°; C12-N13-O14-H29 123° | 0.00 |
| 2 | C1-O2-C3-C4 -80°; N9-C10-N11-C12 -163°; C10-N11-C12-N13 -122°; N11-C12-N13-O14 57°; C12-N13-O14-H29 128°; hydrogen bond N13-H···N16 2.20 Å | 0.36 |
| 3 | C1-O2-C3-C4 -80°; N9-C10-N11-C12 -156°; C10-N11-C12-N13 -96°; N11-C12-N13-O14 -38°; C12-N13-O14-H29 -94° | 3.50 |
| 4 | C1-O2-C3-C4 103°; N9-C10-N11-C12 -28°; C10-N11-C12-N13 -55°; N11-C12-N13-O14 -53°; C12-N13-O14-H29 -120° | 4.44 |
| 5 | C1-O2-C3-C4 92°; N9-C10-N11-C12 -25°; C10-N11-C12-N13 -73°; N11-C12-N13-O14 -53°; C12-N13-O14-H29 -127° | 5.69 |

## COc1c(C#C[C@H]2C[C@@H](C(C)(C)C)[C@@H]2C)cnc(C(C)=O)c1N

| conformer | shape | energy above the lowest (kcal/mol) |
| --- | --- | --- |
| 1 | C1-O2-C3-C4 -75°; C8-C9-C10-C11 177°; N17-C18-C19-C20 1°; C18-C22-N23-H48 -164°; hydrogen bond N23-H···O21 1.94 Å | 0.00 |
| 2 | C1-O2-C3-C4 76°; C8-C9-C10-C11 56°; N17-C18-C19-C20 -1°; C18-C22-N23-H48 12°; hydrogen bond N23-H···O21 1.94 Å | 0.00 |
| 3 | C1-O2-C3-C4 -73°; C8-C9-C10-C11 177°; N17-C18-C19-C20 1°; C18-C22-N23-H48 -164°; hydrogen bond N23-H···O21 1.94 Å | 0.06 |
| 4 | C1-O2-C3-C4 29°; C8-C9-C10-C11 -65°; N17-C18-C19-C20 -1°; C18-C22-N23-H48 8°; hydrogen bond N23-H···O21 1.92 Å | 0.22 |
| 5 | C1-O2-C3-C4 32°; C8-C9-C10-C11 -67°; N17-C18-C19-C20 1°; C18-C22-N23-H48 -7°; hydrogen bond N23-H···O21 1.92 Å | 0.24 |